## Bond dissociation enthalpies of O=[N+]([O-])CCCC(F)(F)F, calculated (gas phase, 298.15 K, ±0.5 kcal/mol)

bond,radicals formed,bond dissociation enthalpy (kcal/mol)
C-C,[CH2][N+](=O)[O-] + [CH2]CC(F)(F)F,90.3
C-C,[CH2]C[N+](=O)[O-] + [CH2]C(F)(F)F,93.2
C-C,[CH2]CC[N+](=O)[O-] + F[C](F)F,100.6
C-F,O=[N+]([O-])CCC[C](F)F + [F],127.7
C-H,O=[N+]([O-])[CH]CCC(F)(F)F + [H],96.9
C-H,O=[N+]([O-])C[CH]CC(F)(F)F + [H],100.3
C-H,O=[N+]([O-])CC[CH]C(F)(F)F + [H],102.3
C-N,O=[N+][O-] + [CH2]CCC(F)(F)F,61.0